Calculated positions (Å), displacements from the relaxed shape (Å), forces (meV/Å, ±9) and work on the way back, half of force times distance (meV), distorted molecules. Atoms in the order of the SMILES, hydrogens last

**C/N=C(\Cc1ccc(C)cc1)[N+](=O)[O-]**

26
positions, displacements, forces, work
C -0.299 3.835 0.157 0.000 0.000 0.000 -168 -312 61 0
N 0.651 3.065 0.928 0.000 0.000 0.000 548 424 429 0
C 1.172 2.022 0.473 0.000 0.000 0.000 -879 9 -3872 0
C 1.030 1.272 -0.819 0.000 0.000 0.000 -1249 302 -978 0
C 0.335 -0.052 -0.593 0.000 0.000 0.000 -5 -3 -62 0
C 1.048 -1.246 -0.575 0.000 0.000 0.000 -11 55 7 0
C 0.395 -2.452 -0.343 0.000 0.000 0.000 -29 -48 18 0
C -0.979 -2.497 -0.123 0.000 0.000 0.000 59 -9 -11 0
C -1.686 -3.802 0.110 0.000 0.000 0.000 -22 15 6 0
C -1.688 -1.294 -0.136 0.000 0.000 0.000 27 17 -10 0
C -1.041 -0.089 -0.367 0.000 0.000 0.000 -15 -9 12 0
N 2.201 1.328 1.072 0.064 -0.026 -0.357 -12216 8754 15323 3240
O 3.079 0.767 0.908 0.000 0.000 0.000 14119 -9074 -6535 0
O 1.925 1.442 2.619 0.000 0.000 0.000 -227 44 -4125 0
H 0.055 4.862 0.114 0.000 0.000 0.000 56 -29 46 0
H -1.240 3.842 0.705 0.000 0.000 0.000 -38 18 -16 0
H -0.479 3.475 -0.856 0.000 0.000 0.000 -33 -16 -15 0
H 0.460 1.881 -1.515 0.000 0.000 0.000 11 -132 -186 0
H 2.020 1.108 -1.238 0.000 0.000 0.000 59 26 -63 0
H 2.119 -1.229 -0.729 0.000 0.000 0.000 2 -40 -28 0
H 0.966 -3.371 -0.329 0.000 0.000 0.000 -2 1 4 0
H -0.978 -4.591 0.354 0.000 0.000 0.000 9 -12 3 0
H -2.237 -4.110 -0.779 0.000 0.000 0.000 2 5 3 0
H -2.400 -3.718 0.928 0.000 0.000 0.000 5 -2 -9 0
H -2.756 -1.304 0.040 0.000 0.000 0.000 0 8 1 0
H -1.611 0.832 -0.366 0.000 0.000 0.000 -1 9 -4 0

Sum of the work: 3240 meV. Energy above the relaxed shape: 3930 meV

**C=C(C)[C@H]1N[C@H]1c1ccc(Cl)cc1**

25
positions, displacements, forces, work
C 2.444 -1.855 1.029 -0.068 -0.006 0.019 4103 516 -2808 168
C 1.745 -0.729 0.978 0.019 0.039 -0.030 -2287 -3227 2773 126
C 2.087 0.408 0.268 0.024 -0.053 0.049 -110 4976 -3199 212
C 0.476 -0.756 1.802 -0.015 0.035 -0.032 776 263 420 8
N -0.117 0.551 2.245 -0.010 0.062 -0.008 151 -700 268 24
C -0.871 -0.358 1.375 -0.005 0.021 0.019 -299 -116 -24 1
C -1.148 0.113 0.001 -0.004 -0.005 0.018 -554 -154 -396 2
C -1.258 1.454 -0.251 -0.029 -0.028 0.034 656 2040 -860 53
C -1.479 1.914 -1.604 0.028 -0.021 -0.034 -193 1757 3689 84
C -1.743 1.042 -2.544 -0.042 0.030 0.043 68 -3275 -4208 141
Cl -2.008 1.547 -4.260 0.042 -0.021 -0.071 22 -52 1190 41
C -1.615 -0.372 -2.377 0.009 -0.019 -0.035 -28 1754 2577 62
C -1.353 -0.793 -1.075 -0.007 -0.001 -0.022 262 -1019 8 0
H 2.273 -2.711 1.592 0.009 0.013 -0.004 -836 -1158 999 13
H 3.471 -1.953 0.397 0.051 -0.071 -0.027 -2513 428 1482 99
H 2.093 1.373 0.907 0.108 0.025 0.063 -473 -1523 -1057 78
H 3.072 0.356 -0.153 -0.001 -0.029 0.024 647 -258 -136 -2
H 1.404 0.561 -0.690 0.029 -0.034 -0.075 1046 3 2092 63
H 0.464 -1.537 2.559 -0.013 0.055 -0.004 181 86 -144 -1
H -0.423 0.397 3.206 0.033 -0.021 0.006 -10 319 -254 4
H -1.659 -0.919 1.871 0.020 0.030 0.076 -94 24 -281 11
H -1.021 2.252 0.514 0.031 0.068 -0.003 -448 -1336 -783 51
H -1.598 2.969 -1.777 -0.027 -0.023 0.007 219 158 -107 5
H -1.760 -1.085 -3.128 0.014 -0.030 0.021 -191 -580 -1157 5
H -1.254 -1.891 -0.889 0.020 -0.038 -0.033 -93 1078 -88 20

Sum of the work: 1268 meV. Energy above the relaxed shape: 1283 meV

**C[Si](C)(C)[C@H]1CC[C@@H]1C=O**

26
positions, displacements, forces, work
C 0.326 2.008 -1.363 0.006 -0.017 -0.010 876 204 148 0
Si -0.572 0.386 -1.001 0.003 -0.041 -0.005 -13 1545 664 33
C 0.037 -0.900 -2.125 -0.003 0.015 0.023 -242 -1128 -1127 21
C -2.395 0.639 -1.203 0.023 -0.001 0.016 -734 -286 -477 12
C -0.218 -0.084 0.788 0.000 -0.015 0.015 -146 571 -527 8
C -0.541 -1.503 1.280 0.011 -0.004 -0.007 -947 -49 1114 9
C 0.764 -1.497 2.105 -0.001 0.003 0.014 -38 392 -457 3
C 1.231 -0.332 1.185 -0.019 -0.007 -0.008 2065 276 304 22
C 2.040 0.762 1.916 0.045 -0.002 0.024 -2807 -805 -1266 78
O 1.565 1.840 2.131 0.003 -0.035 0.044 -166 1114 236 15
H -0.013 2.807 -0.683 -0.001 -0.007 -0.005 183 -340 -84 -1
H 1.443 1.892 -1.216 0.046 -0.020 -0.001 -1161 147 -111 28
H 0.177 2.404 -2.381 0.028 0.046 -0.002 1 -359 239 8
H -0.106 -0.650 -3.192 -0.001 -0.031 -0.005 142 142 464 3
H -0.527 -1.838 -1.997 -0.032 0.016 -0.002 270 146 118 3
H 1.091 -1.104 -1.970 -0.014 0.008 0.040 182 -115 -22 2
H -2.943 -0.286 -0.981 0.010 -0.011 -0.022 90 149 150 2
H -2.683 0.881 -2.238 -0.015 -0.007 0.013 243 59 228 1
H -2.793 1.430 -0.566 0.004 -0.009 0.016 88 -51 44 -1
H -0.600 0.669 1.479 0.032 -0.009 0.023 -219 49 -46 4
H -1.473 -1.647 1.856 0.001 -0.024 0.006 370 150 -291 2
H -0.546 -2.223 0.478 -0.019 0.015 -0.008 249 -333 -238 4
H 1.358 -2.380 2.082 -0.005 0.027 -0.017 435 -717 125 12
H 0.639 -1.154 3.136 0.034 0.007 0.021 -169 -59 -198 5
H 1.875 -0.688 0.346 0.003 0.018 -0.031 -425 -41 475 8
H 2.981 0.513 2.302 -0.020 0.027 0.038 1871 -664 539 17

Sum of the work: 300 meV. Energy above the relaxed shape: 297 meV

**CC#CCC(=O)Cl**

12
positions, displacements, forces, work
C -1.445 -1.888 1.160 0.000 0.000 0.000 -68 36 29 0
C -0.616 -0.976 0.381 0.000 0.000 0.000 32 24 -28 0
C 0.071 -0.221 -0.259 0.000 0.000 0.000 889 191 -428 0
C 0.978 0.663 -1.041 0.080 -0.031 -0.011 -5142 1729 697 236
C 1.041 2.054 -0.384 0.000 0.000 0.000 615 -482 -173 0
O 0.582 2.435 0.633 0.000 0.000 0.000 -149 -121 -165 0
Cl 2.061 3.123 -1.395 0.000 0.000 0.000 -10 130 -29 0
H -2.380 -2.094 0.643 0.000 0.000 0.000 -2 -9 5 0
H -0.930 -2.832 1.325 0.000 0.000 0.000 9 8 -9 0
H -1.681 -1.454 2.130 0.000 0.000 0.000 5 -9 -17 0
H 0.493 0.858 -2.030 0.000 0.000 0.000 614 -230 556 0
H 1.907 0.303 -1.173 0.000 0.000 0.000 3206 -1268 -440 0

Sum of the work: 236 meV. Energy above the relaxed shape: 221 meV